**Calculated bond dissociation enthalpy by substituent (gas phase, 298.15 K, from a machine-learned potential, ±2 kJ/mol)**

substituent	molecule	product	bond dissociation enthalpy (kJ/mol)
H	O=C(CBr)Nc1ccccc1	O=[C]Nc1ccccc1 + [CH2]Br	360.6
hydroxymethyl	O=C(CBr)Nc1cccc(CO)c1	O=[C]Nc1cccc(CO)c1 + [CH2]Br	360.6
vinyl	C=Cc1cccc(NC(=O)CBr)c1	C=Cc1cccc(N[C]=O)c1 + [CH2]Br	360.9
acetyl	CC(=O)c1cccc(NC(=O)CBr)c1	CC(=O)c1cccc(N[C]=O)c1 + [CH2]Br	361.1
formyl	O=Cc1cccc(NC(=O)CBr)c1	O=[C]Nc1cccc(C=O)c1 + [CH2]Br	361.5
nitro	O=C(CBr)Nc1cccc([N+](=O)[O-])c1	O=[C]Nc1cccc([N+](=O)[O-])c1 + [CH2]Br	362.7
methyl	Cc1cccc(NC(=O)CBr)c1	Cc1cccc(N[C]=O)c1 + [CH2]Br	360.4
benzyl	O=C(CBr)Nc1cccc(Cc2ccccc2)c1	O=[C]Nc1cccc(Cc2ccccc2)c1 + [CH2]Br	361.0

substituent	molecule	product	bond dissociation enthalpy (kJ/mol)
trifluoromethyl	O=C(CC1CC1)c1cccc(C(F)(F)F)c1	O=C(CC1CC1)c1cc[c]c(C(F)(F)F)c1 + [H]	478.4
methoxycarbonyl	COC(=O)c1cccc(C(=O)CC2CC2)c1	COC(=O)c1[c]ccc(C(=O)CC2CC2)c1 + [H]	476.3
formyl	O=Cc1cccc(C(=O)CC2CC2)c1	O=Cc1[c]ccc(C(=O)CC2CC2)c1 + [H]	473.9
methylthio	CSc1cccc(C(=O)CC2CC2)c1	CSc1[c]ccc(C(=O)CC2CC2)c1 + [H]	474.4
hydroxy	O=C(CC1CC1)c1cccc(O)c1	O=C(CC1CC1)c1cc[c]c(O)c1 + [H]	477.3
aminomethyl	NCc1cccc(C(=O)CC2CC2)c1	NCc1[c]ccc(C(=O)CC2CC2)c1 + [H]	471.2
isopropyl	CC(C)c1cccc(C(=O)CC2CC2)c1	CC(C)c1[c]ccc(C(=O)CC2CC2)c1 + [H]	469.2
bromo	O=C(CC1CC1)c1cccc(Br)c1	O=C(CC1CC1)c1cc[c]c(Br)c1 + [H]	477.6

substituent	molecule	product	bond dissociation enthalpy (kJ/mol)
dimethylamino	Cc1ccc2nc(N(C)C)[nH]c2c1	Cc1ccc2c(c1)[N]C(N(C)C)=N2 + [H]	342.1
trifluoromethyl	Cc1ccc2nc(C(F)(F)F)[nH]c2c1	Cc1ccc2c(c1)[N]C(C(F)(F)F)=N2 + [H]	412.4
carboxy	Cc1ccc2nc(C(=O)O)[nH]c2c1	Cc1ccc2c(c1)[N]C(C(=O)O)=N2 + [H]	441.6
ethynyl	C#Cc1nc2ccc(C)cc2[nH]1	C#CC1=Nc2ccc(C)cc2[N]1 + [H]	408.8
hydroxymethyl	Cc1ccc2nc(CO)[nH]c2c1	Cc1ccc2c(c1)[N]C(CO)=N2 + [H]	422.2
tert-butyl	Cc1ccc2nc(C(C)(C)C)[nH]c2c1	Cc1ccc2c(c1)[N]C(C(C)(C)C)=N2 + [H]	407.3
phenyl	Cc1ccc2nc(-c3ccccc3)[nH]c2c1	Cc1ccc2c(c1)[N]C(c1ccccc1)=N2 + [H]	392.5
fluoro	Cc1ccc2nc(F)[nH]c2c1	Cc1ccc2c(c1)[N]C(F)=N2 + [H]	391.4